Vibrations of C1CCC[C@H](O[C@]23CCCC[C@@H]2CCN3)NCC1, C15H28N2O, computed (gas phase, harmonic)

Vibrational wavenumbers, cm⁻¹: 37, 55, 69, 112, 133, 156, 178, 201, 209, 223, 251, 266, 311, 324, 334, 346, 369, 400, 438, 444, 482, 499, 511, 539, 572, 608, 622, 677, 729, 739, 770, 802, 809, 821, 846, 846, 855, 868, 889, 894, 911, 924, 947, 951, 964, 998, 1004, 1009, 1027, 1036, 1048, 1058, 1078, 1099, 1111, 1114, 1130, 1137, 1143, 1162, 1178, 1184, 1187, 1199, 1228, 1233, 1247, 1267, 1275, 1286, 1291, 1297, 1306, 1311, 1324, 1347, 1351, 1356, 1370, 1373, 1376, 1379, 1385, 1387, 1391, 1397, 1405, 1409, 1413, 1424, 1444, 1480, 1482, 1484, 1486, 1490, 1492, 1496, 1498, 1501, 1503, 1511, 1518, 1526, 2986, 3012, 3014, 3016, 3018, 3018, 3024, 3037, 3040, 3044, 3045, 3048, 3054, 3056, 3057, 3063, 3068, 3070, 3075, 3079, 3086, 3089, 3091, 3094, 3104, 3120, 3547, 3574
Zero-point energy: 1119 kJ/mol
Entropy at 298.15 K (vibrations below 60 cm^-1 counted as 60): 532.1 J/(mol K)
Rotational constants (GHz): 0.748, 0.284, 0.242